Calculated vibrations (gas phase, harmonic):

N[C@@H](O)C(=O)NCc1ccccc1, C9H12N2O2

Harmonic vibrations (cm^-1): 19, 40, 50, 84, 159, 185, 272, 288, 322, 366, 390, 410, 469, 476, 514, 532, 581, 618, 628, 659, 714, 766, 784, 832, 865, 868, 892, 938, 994, 1010, 1013, 1018, 1050, 1058, 1107, 1125, 1149, 1174, 1200, 1203, 1237, 1256, 1284, 1314, 1339, 1366, 1383, 1392, 1480, 1484, 1490, 1533, 1577, 1634, 1654, 1674, 1735, 3019, 3069, 3126, 3169, 3180, 3188, 3197, 3208, 3504, 3595, 3602, 3693
Zero-point energy: 545.5 kJ/mol
Entropy at 298.15 K (vibrations below 60 cm^-1 counted as 60): 457.5 J/(mol K)
Rotational constants (GHz): 1.660, 0.399, 0.389

N[C@@H](OC(F)(F)F)C(=O)NCBr, C4H6BrF3N2O2

Harmonic vibrations (cm^-1): 27, 30, 56, 61, 72, 163, 215, 270, 288, 328, 365, 403, 432, 496, 521, 576, 618, 634, 646, 662, 695, 765, 844, 883, 908, 997, 1058, 1113, 1152, 1181, 1227, 1231, 1265, 1275, 1305, 1331, 1403, 1429, 1477, 1545, 1678, 1794, 3091, 3135, 3216, 3516, 3609, 3610
Zero-point energy: 320.6 kJ/mol
Entropy at 298.15 K (vibrations below 60 cm^-1 counted as 60): 475.0 J/(mol K)
Rotational constants (GHz): 1.829, 0.229, 0.225

N[C@@H](OC(F)(F)F)C(=O)NCCO, C5H9F3N2O3

Harmonic vibrations (cm^-1): 25, 39, 49, 62, 105, 152, 168, 181, 238, 279, 349, 372, 377, 395, 456, 487, 511, 562, 625, 633, 645, 668, 694, 757, 786, 807, 882, 918, 982, 999, 1082, 1094, 1133, 1165, 1201, 1245, 1256, 1272, 1293, 1310, 1325, 1375, 1382, 1405, 1436, 1480, 1487, 1508, 1583, 1674, 1755, 3000, 3052, 3092, 3115, 3134, 3541, 3634, 3638, 3692
Zero-point energy: 434.0 kJ/mol
Entropy at 298.15 K (vibrations below 60 cm^-1 counted as 60): 484.4 J/(mol K)
Rotational constants (GHz): 1.526, 0.413, 0.380

N[C@@H](Oc1ccccc1)C(=O)NCOC(F)(F)F, C10H11F3N2O3

Harmonic vibrations (cm^-1): 16, 29, 30, 45, 51, 78, 112, 117, 190, 210, 222, 244, 309, 325, 340, 381, 419, 435, 455, 494, 518, 563, 589, 605, 610, 625, 656, 663, 702, 703, 766, 776, 835, 840, 858, 884, 908, 974, 979, 999, 1013, 1022, 1048, 1050, 1104, 1119, 1146, 1167, 1172, 1183, 1194, 1229, 1252, 1267, 1295, 1323, 1324, 1352, 1359, 1373, 1416, 1449, 1493, 1505, 1531, 1557, 1641, 1650, 1653, 1769, 3031, 3111, 3186, 3192, 3194, 3202, 3212, 3229, 3487, 3574, 3638
Zero-point energy: 569.8 kJ/mol
Entropy at 298.15 K (vibrations below 60 cm^-1 counted as 60): 552.4 J/(mol K)
Rotational constants (GHz): 0.761, 0.187, 0.161

N[C@@H](S)C(=O)NCBr, C3H7BrN2OS

Harmonic vibrations (cm^-1): 35, 56, 62, 201, 241, 274, 286, 314, 361, 388, 500, 552, 616, 687, 731, 794, 827, 880, 940, 1002, 1110, 1149, 1186, 1229, 1247, 1269, 1305, 1412, 1477, 1544, 1668, 1760, 2694, 3074, 3133, 3214, 3504, 3593, 3599
Zero-point energy: 292.6 kJ/mol
Entropy at 298.15 K (vibrations below 60 cm^-1 counted as 60): 417.1 J/(mol K)
Rotational constants (GHz): 2.443, 0.458, 0.449

N[C@@H](S)C(=O)NCC(=O)O, C4H8N2O3S

Harmonic vibrations (cm^-1): 24, 54, 61, 94, 154, 220, 259, 260, 289, 308, 357, 448, 516, 536, 555, 629, 644, 653, 733, 796, 861, 874, 931, 993, 1024, 1121, 1159, 1182, 1203, 1237, 1245, 1255, 1325, 1410, 1445, 1495, 1555, 1667, 1734, 1824, 2693, 3054, 3080, 3091, 3508, 3594, 3603, 3775
Zero-point energy: 356.0 kJ/mol
Entropy at 298.15 K (vibrations below 60 cm^-1 counted as 60): 442.9 J/(mol K)
Rotational constants (GHz): 2.794, 0.490, 0.432